One bond to hydrogen stretched or pressed, computed positions (Å) and forces (eV/Å, ±0.009). Atoms in the order of the SMILES, hydrogens last

| molecule | bond | relaxed length (Å) | length (Å) | force on H, away from its neighbour (eV/Å) | energy above the relaxed shape (eV) |
| --- | --- | --- | --- | --- | --- |
| COC[C@@H]1C[C@H]2CCC[C@@H]1C2 | C1–H13 | 1.09 | 1.42 | -4.20 | 0.95 |
| S[C@@H]1C[C@H]1/C=C\c1ccc(Cl)cc1 | C3–H17 | 1.07 | 1.18 | -2.76 | 0.17 |
| CC/N=C(\CC(=O)OC)OC | C2–H15 | 1.10 | 1.32 | -3.72 | 0.51 |
| C=CCC(=S)OCc1ccc(C#N)cc1 | C14–H25 | 1.08 | 1.18 | -2.80 | 0.17 |

COC[C@@H]1C[C@H]2CCC[C@@H]1C2:

Positions:
C1 -0.76 -3.94 -0.92
O2 -0.10 -2.70 -0.98
C3 -0.91 -1.66 -0.45
C4 -0.15 -0.36 -0.52
C5 1.15 -0.39 0.33
C6 1.02 0.78 1.32
C7 1.51 2.10 0.72
C8 0.87 2.37 -0.64
C9 -0.64 2.13 -0.62
C10 -0.98 0.80 0.07
C11 -0.50 0.86 1.52
H12 -1.70 -3.91 -1.49
H13 -1.05 -4.31 0.42
H14 -0.10 -4.68 -1.37
H15 -1.84 -1.59 -1.02
H16 -1.17 -1.90 0.59
H17 0.08 -0.17 -1.57
H18 2.05 -0.31 -0.28
H19 1.21 -1.33 0.87
H20 1.55 0.58 2.26
H21 1.27 2.91 1.41
H22 2.60 2.08 0.62
H23 1.09 3.39 -0.97
H24 1.33 1.71 -1.38
H25 -1.02 2.13 -1.64
H26 -1.14 2.94 -0.09
H27 -2.05 0.61 -0.01
H28 -0.86 0.01 2.09
H29 -0.82 1.77 2.03

Forces:
C1 -0.37 -0.42 3.09
O2 -0.34 -0.65 0.25
C3 -0.10 0.15 -0.01
C4 0.02 0.00 -0.04
C5 0.02 0.00 -0.01
C6 -0.02 0.00 -0.02
C7 0.00 0.00 0.01
C8 0.00 0.00 0.02
C9 -0.01 -0.01 -0.04
C10 0.02 0.00 0.00
C11 -0.02 0.00 0.03
H12 -0.08 -0.03 0.37
H13 0.80 1.08 -3.98
H14 0.00 -0.06 0.31
H15 0.03 -0.01 0.02
H16 0.03 -0.06 -0.02
H17 0.00 0.02 0.01
H18 -0.01 0.00 0.00
H19 0.00 0.00 0.01
H20 0.01 0.00 0.01
H21 0.00 0.01 0.00
H22 0.01 0.00 -0.01
H23 0.00 0.00 0.00
H24 0.01 0.00 -0.01
H25 0.00 0.00 0.02
H26 0.00 0.01 0.01
H27 0.00 0.00 0.00
H28 0.00 0.00 0.00
H29 0.01 -0.01 -0.01

S[C@@H]1C[C@H]1/C=C\c1ccc(Cl)cc1:

Positions:
S1 -0.62 -2.75 -2.14
C2 -0.98 -2.69 -0.40
C3 -2.35 -2.32 0.09
C4 -1.24 -1.30 0.16
C5 -0.67 -0.94 1.47
C6 0.14 0.09 1.73
C7 0.69 1.05 0.75
C8 0.87 2.38 1.13
C9 1.40 3.32 0.25
C10 1.76 2.91 -1.03
Cl11 2.42 4.07 -2.13
C12 1.62 1.59 -1.43
C13 1.09 0.67 -0.53
H14 -1.19 -3.93 -2.40
H15 -0.39 -3.34 0.22
H16 -3.11 -2.17 -0.66
H17 -2.70 -2.81 1.11
H18 -1.28 -0.51 -0.58
H19 -0.96 -1.57 2.31
H20 0.42 0.27 2.76
H21 0.59 2.69 2.13
H22 1.53 4.35 0.54
H23 1.92 1.29 -2.42
H24 1.01 -0.37 -0.84

Forces:
S1 -0.01 0.00 -0.01
C2 -0.04 -0.02 0.04
C3 -0.68 -1.05 2.21
C4 -0.02 -0.04 0.08
C5 0.00 0.00 0.00
C6 0.01 0.01 -0.02
C7 0.01 -0.03 -0.01
C8 0.01 0.04 0.02
C9 0.00 -0.01 -0.02
C10 0.00 0.01 0.02
Cl11 -0.01 -0.01 0.01
C12 0.00 0.02 0.00
C13 0.00 0.00 0.01
H14 0.00 0.00 0.00
H15 0.02 -0.01 0.00
H16 -0.05 -0.04 0.06
H17 0.81 1.15 -2.38
H18 -0.02 0.01 0.00
H19 -0.01 0.00 -0.01
H20 0.00 0.00 0.01
H21 0.00 -0.01 -0.01
H22 0.00 -0.01 0.00
H23 0.01 -0.01 -0.01
H24 0.00 0.00 0.01

CC/N=C(\CC(=O)OC)OC:

Positions:
C1 1.33 -1.89 1.44
C2 1.47 -1.38 0.02
N3 1.70 0.05 0.03
C4 0.87 0.83 -0.52
C5 -0.38 0.51 -1.28
C6 -1.52 0.11 -0.38
O7 -1.48 0.06 0.82
O8 -2.61 -0.20 -1.10
C9 -3.75 -0.58 -0.33
O10 1.04 2.17 -0.47
C11 2.17 2.62 0.28
H12 0.46 -1.43 1.92
H13 2.22 -1.63 2.02
H14 1.20 -2.97 1.46
H15 0.41 -1.73 -0.68
H16 2.34 -1.85 -0.45
H17 -0.21 -0.30 -2.00
H18 -0.69 1.38 -1.85
H19 -3.51 -1.46 0.28
H20 -4.05 0.23 0.32
H21 -4.52 -0.81 -1.05
H22 3.09 2.24 -0.15
H23 2.10 2.27 1.31
H24 2.14 3.70 0.24

Forces:
C1 -0.25 -0.06 -0.15
C2 -2.46 -0.59 -1.52
N3 -0.16 -0.39 -0.11
C4 -0.09 0.15 -0.05
C5 -0.01 0.05 -0.01
C6 -0.01 -0.02 0.00
O7 0.00 0.02 -0.01
O8 0.03 0.01 0.01
C9 0.01 -0.02 0.01
O10 0.00 -0.07 0.00
C11 0.03 -0.01 0.02
H12 0.01 -0.01 0.01
H13 0.05 0.03 -0.02
H14 0.01 0.03 0.00
H15 3.03 0.86 1.98
H16 -0.17 -0.05 -0.15
H17 -0.01 0.02 0.00
H18 0.01 0.01 0.02
H19 0.00 0.01 -0.01
H20 0.00 0.01 0.01
H21 -0.01 0.00 -0.01
H22 -0.01 0.01 0.00
H23 0.00 0.00 -0.01
H24 0.00 0.01 0.00

C=CCC(=S)OCc1ccc(C#N)cc1:

Positions:
C1 0.54 -1.67 3.13
C2 -0.55 -1.80 2.38
C3 -1.76 -0.91 2.50
C4 -1.91 -0.11 1.24
S5 -2.81 -0.57 -0.04
O6 -1.17 1.00 1.32
C7 -1.04 1.81 0.14
C8 -0.08 1.20 -0.84
C9 1.14 0.69 -0.39
C10 2.04 0.14 -1.29
C11 1.72 0.11 -2.65
C12 2.65 -0.46 -3.59
N13 3.40 -0.92 -4.34
C14 0.51 0.62 -3.11
C15 -0.39 1.16 -2.19
H16 0.61 -0.91 3.89
H17 1.39 -2.33 3.00
H18 -0.60 -2.56 1.61
H19 -2.65 -1.51 2.64
H20 -1.64 -0.23 3.35
H21 -2.02 1.96 -0.31
H22 -0.66 2.76 0.52
H23 1.37 0.71 0.66
H24 2.98 -0.26 -0.95
H25 0.24 0.58 -4.26
H26 -1.35 1.53 -2.54

Forces:
C1 0.01 -0.01 0.00
C2 0.01 -0.01 0.01
C3 -0.02 -0.01 -0.01
C4 0.00 -0.01 0.01
S5 -0.01 0.00 -0.01
O6 0.01 0.02 -0.02
C7 -0.02 0.01 0.01
C8 0.02 -0.02 0.02
C9 0.00 0.00 -0.02
C10 -0.04 0.03 0.04
C11 0.00 -0.04 -0.15
C12 0.01 0.00 -0.01
N13 -0.01 0.01 0.01
C14 -0.58 -0.07 -2.51
C15 -0.04 0.00 -0.13
H16 0.00 -0.01 -0.01
H17 -0.02 0.01 0.01
H18 0.00 0.00 0.00
H19 0.01 0.01 0.00
H20 0.00 0.00 0.01
H21 0.02 0.00 0.00
H22 0.00 -0.01 -0.01
H23 0.00 -0.01 0.00
H24 0.01 -0.01 -0.01
H25 0.62 0.10 2.73
H26 0.01 0.00 0.01